## Proton affinities, calculated (gas phase, 298.15 K, ±2 kJ/mol)

### CC(=O)CC(C)O[N+](=O)[O-]

ion formed: atom; proton affinity (kJ/mol)
CC(=[OH+])CC(C)O[N+](=O)[O-]: O; 824.8

### Fc1cccc(OCBr)c1

Fc1cccc([OH+]CBr)c1: O; 735.9